Proton affinities, computed (gas phase, 298.15 K, from a machine-learned potential, ±2 kJ/mol)

**CCCC(O)C(=O)O**

ion formed	atom	proton affinity (kJ/mol)
CCCC(O)C(O)=[OH+]	O	821
CCCC([OH2+])C(=O)O	O	794
CCCC(O)C(=O)[OH2+]	O	737

**CN(C)CC(CC(=O)O)C(=O)O**

ion formed	atom	proton affinity (kJ/mol)
C[NH+](C)CC(CC(=O)O)C(=O)O	N	973

**CN(C)CC(F)C(=O)O**

ion formed	atom	proton affinity (kJ/mol)
C[NH+](C)CC(F)C(=O)O	N	943

**CN(C)CCC(=O)O**

ion formed	atom	proton affinity (kJ/mol)
C[NH+](C)CCC(=O)O	N	972

**COC(=O)CC(C(=O)O)S(C)(=O)=O**

ion formed	atom	proton affinity (kJ/mol)
COC(=[OH+])CC(C(=O)O)S(C)(=O)=O	O	869
COC(=O)CC(C(O)=[OH+])S(C)(=O)=O	O	837
C[OH+]C(=O)CC(C(=O)O)S(C)(=O)=O	O	808

**COC(=O)CC(C)C(=O)O**

ion formed	atom	proton affinity (kJ/mol)
COC(=[OH+])CC(C)C(=O)O	O	886